**Heats of reaction, computed (gas phase, 298.15 K, ±0.02 to 0.05 eV)**

reaction,type,ΔH (eV)
CC(C)CC#CCC(C)(C)C + chlorine (ClCl) → CC(C)CC#CCC(C)(C)CCl + hydrogen chloride (Cl),chlorination of a saturated carbon,-1.280
CC(C)CC#CCC(C)(C)C + chlorine (ClCl) → CC(C)C(Cl)C#CCC(C)(C)C + hydrogen chloride (Cl),chlorination of a saturated carbon,-1.237
CC(=O)NCCC(C)CO → CC(=O)NCCC(C)C=O + hydrogen ([H][H]),loss of hydrogen from the alcohol,0.692
CC(=O)NCCC(C)CO + methane (C) → CC(=O)NCCC(C)C + methanol (CO),exchange of groups with methane,0.261
N#CC(O)(Cl)CC(F)F + chlorine (ClCl) → N#CC(O)(Cl)CC(F)(F)Cl + hydrogen chloride (Cl),chlorination of a saturated carbon,-1.171
N#CC(O)(Cl)CC(F)F → N#CC(Cl)=CC(F)F + water (O),loss of water,0.545
COCON=O + water (O) → COCO + O=NO,hydrolysis of the nitrite,0.154
COCON=O + chlorine (ClCl) → COC(Cl)ON=O + hydrogen chloride (Cl),chlorination of a saturated carbon,-1.307
CC(=O)Nc1cccc(NCC(C)(C)C)c1 + nitric acid (O[N+](=O)[O-]) → CC(=O)Nc1cccc(NCC(C)(C)C)c1[N+](=O)[O-] + water (O),nitration of the aromatic ring with nitric acid,-1.335
CC(=O)Nc1cccc(NCC(C)(C)C)c1 + chlorine (ClCl) → CC(=O)Nc1ccc(Cl)c(NCC(C)(C)C)c1 + hydrogen chloride (Cl),chlorination of the aromatic ring,-1.337
COC(=O)c1cscc1Br + methane (C) → methyl formate (COC=O) + Cc1cscc1Br,exchange of groups with methane,0.234
COC(=O)c1cscc1Br + water (O) → methanol (CO) + O=C(O)c1cscc1Br,hydrolysis of the C(=O)-O bond,0.216
NC(Cc1ccccc1)C(=O)NCC(F)(F)F + chlorine (ClCl) → NC(Cl)(Cc1ccccc1)C(=O)NCC(F)(F)F + hydrogen chloride (Cl),chlorination of a saturated carbon,-1.290
NC(Cc1ccccc1)C(=O)NCC(F)(F)F + nitric acid (O[N+](=O)[O-]) → NC(Cc1ccc([N+](=O)[O-])cc1)C(=O)NCC(F)(F)F + water (O),nitration of the aromatic ring with nitric acid,-1.324
COC(=O)CC=CC(=O)CC=O + water (O) → COC(=O)CC=CC(=O)CC(O)O,hydration of the carbonyl group,-0.397
COC(=O)CC=CC(=O)CC=O + methylamine (CN) → CN=C(C=CCC(=O)OC)CC=O + water (O),imine formation with methylamine,-0.057